## Bonds broken and formed, calculated (gas phase, 298.15 K, bond dissociation enthalpies in kJ/mol, ±2 kJ/mol)

CN=C=O + hydrogen peroxide, OO → O=C=NCO + water, O: ΔH -266 kJ/mol
  broken: C-H in CN=C=O 395, O-O in hydrogen peroxide, OO 210
  formed: C-O in O=C=NCO 375, H-O in water, O 496

Cc1ccc(CC=C=O)cc1 + hydrogen chloride, Cl → O=C=CCl + Cc1ccc(C)cc1: ΔH 63 kJ/mol
  broken: C-C in Cc1ccc(CC=C=O)cc1 333, Cl-H in hydrogen chloride, Cl 431
  formed: C-Cl in O=C=CCl 328, C-H in Cc1ccc(C)cc1 373

O=C(O)CS(=O)(=O)NCc1ccccc1 + chlorine, ClCl → hydrogen chloride, Cl + O=C(O)CS(=O)(=O)NC(Cl)c1ccccc1: ΔH -124 kJ/mol
  broken: H-C in O=C(O)CS(=O)(=O)NCc1ccccc1 356, Cl-Cl in chlorine, ClCl 242
  formed: H-Cl in hydrogen chloride, Cl 431, C-Cl in O=C(O)CS(=O)(=O)NC(Cl)c1ccccc1 291